## Enthalpies of isomers (computed, isolated molecules, 298.15 K)

### C8H14FOP (±0.2 kcal/mol)

{"isomer": "C=C(CF)CO/C=C\\P(C)C", "relative_enthalpy_kcal_per_mol": 2.0}
{"isomer": "C=C(CF)CO/C=C/P(C)C", "relative_enthalpy_kcal_per_mol": 0.0}

### C6H6N4O4 (±0.2 kcal/mol)

{"isomer": "CC(=O)/C(=N/O)c1nc(C(N)=O)no1", "relative_enthalpy_kcal_per_mol": 0.0}
{"isomer": "CC(=O)/C(=N\\O)c1nc(C(N)=O)no1", "relative_enthalpy_kcal_per_mol": 3.8}

### C6H12S (±0.17 kcal/mol)

{"isomer": "CC(C)[C@H]1C[C@H]1S", "relative_enthalpy_kcal_per_mol": 0.7}
{"isomer": "CC(C)[C@H]1C[C@@H]1S", "relative_enthalpy_kcal_per_mol": 0.0}

### C10H10O2S (±0.2 kcal/mol)

{"isomer": "O=C(/C=C\\c1cccs1)C[C@H]1CO1", "relative_enthalpy_kcal_per_mol": 4.5}
{"isomer": "O=C(/C=C/c1cccs1)C[C@H]1CO1", "relative_enthalpy_kcal_per_mol": 0.0}

### C15H27NO3 (±0.8 kcal/mol)

{"isomer": "CC(=O)N[C@H]1C[C@H]2O[C@H]2[C@@H](CCO)C[C@H]1C(C)(C)C", "relative_enthalpy_kcal_per_mol": 0.0}
{"isomer": "COC(=O)[C@H]1CCC[C@H]2OC[C@@H](N(C)C)CC[C@@H]2C1", "relative_enthalpy_kcal_per_mol": 5.3}

### C10H21P (±0.2 kcal/mol)

{"isomer": "CP(C)[C@H]1CC[C@@H]1C(C)(C)C", "relative_enthalpy_kcal_per_mol": 0.0}
{"isomer": "CP(C)[C@H]1CC[C@H]1C(C)(C)C", "relative_enthalpy_kcal_per_mol": 3.5}